## Geometry and vibrations (calculated, gas phase, Å, at the energy minimum)

### C#C[C@H]1C[C@@H]1/C=C\B(O)O, C7H9BO2

19
C#C[C@H]1C[C@@H]1/C=C\B(O)O C7H9BO2
C -1.0670 -0.3479 -0.6206
C 0.4530 -2.0593 0.5083
C 1.2474 -1.4253 -0.5980
B -1.5964 2.0090 0.3574
O -2.4359 3.0911 0.3034
C 2.6226 -1.0749 -0.3730
H 1.0075 -1.7368 -1.6048
H 4.7856 -0.5159 0.0127
H -3.1461 2.9879 -0.3288
H 0.5184 0.1321 0.7976
H -0.2708 -2.8092 0.2262
H -0.5617 2.9181 1.7074
H -1.3718 -1.1382 -1.3039
H 0.9608 -2.2263 1.4448
C 3.7734 -0.7790 -0.1660
C 0.1649 -0.6320 0.1254
C -1.8258 0.7588 -0.5401
O -0.5571 2.0816 1.2368
H -2.7009 0.7663 -1.1848

Harmonic vibrations (cm^-1): 32, 43, 102, 136, 174, 232, 280, 305, 388, 444, 485, 512, 514, 584, 612, 637, 660, 665, 771, 774, 817, 880, 888, 951, 1014, 1020, 1035, 1042, 1072, 1113, 1127, 1158, 1218, 1279, 1311, 1326, 1402, 1430, 1478, 1495, 1674, 2176, 3102, 3126, 3150, 3173, 3232, 3250, 3466, 3852, 3898
Zero-point energy: 93.6 kcal/mol
Entropy at 298.15 K (vibrations below 60 cm^-1 counted as 60): 422.1 J/(mol K)
Rotational constants (GHz): 2.635, 0.625, 0.550

### C#C[C@H]1C[C@H]1/C=C/Br, C7H7Br

15
C#C[C@H]1C[C@H]1/C=C/Br C7H7Br
H -1.3957 0.7529 -1.8876
C -0.8286 0.2139 -1.1428
H 0.2266 -0.6411 2.2678
H -1.2713 -1.0880 0.5837
C -1.5523 -0.1482 0.1341
C 1.0161 -1.4262 -2.0878
H -2.5991 0.1036 0.2009
C 0.1682 -0.6821 -1.6620
C 0.7626 0.8241 0.8178
C 0.9806 -0.0054 1.8315
H 1.7611 -2.0836 -2.4610
H 1.5749 1.4333 0.4406
C -0.5532 0.9639 0.1544
Br 2.6683 -0.1848 2.6443
H -0.9580 1.9677 0.1660

Harmonic vibrations (cm^-1): 45, 99, 152, 171, 206, 266, 348, 457, 522, 595, 621, 662, 757, 773, 799, 822, 886, 942, 961, 1043, 1077, 1099, 1127, 1148, 1220, 1234, 1318, 1381, 1412, 1494, 1671, 2178, 3155, 3157, 3173, 3181, 3223, 3250, 3465
Zero-point energy: 71.6 kcal/mol
Entropy at 298.15 K (vibrations below 60 cm^-1 counted as 60): 392.3 J/(mol K)
Rotational constants (GHz): 2.843, 0.610, 0.533

### C#C[C@H]1C[C@H]1/C=C/C, C8H10

18
C#C[C@H]1C[C@H]1/C=C/C C8H10
C 1.2612 -1.5357 -0.4517
C 1.0908 -0.2633 0.3710
C -1.9888 1.9386 1.1957
C -0.7235 1.1485 1.2927
C -0.1514 0.5196 0.2650
C 0.2109 -1.9572 -1.3381
C 2.0589 -0.2988 -0.7768
H 1.7931 -2.3393 0.0365
H -2.7565 1.5280 1.8528
H 1.7764 0.2347 -1.6720
H -1.4569 -2.6079 -2.7293
H -0.6152 0.5655 -0.7150
H -0.2536 1.0866 2.2695
H -2.3735 1.9336 0.1774
C -0.6766 -2.3010 -2.0790
H -1.8318 2.9748 1.4978
H 1.5212 -0.3105 1.3619
H 3.1153 -0.3161 -0.5584

Harmonic vibrations (cm^-1): 67, 115, 146, 201, 206, 220, 360, 398, 449, 519, 590, 613, 659, 771, 804, 830, 879, 933, 971, 987, 1002, 1067, 1068, 1105, 1124, 1136, 1201, 1228, 1293, 1332, 1382, 1410, 1426, 1489, 1492, 1504, 1729, 2175, 3032, 3092, 3118, 3139, 3148, 3150, 3169, 3180, 3245, 3466
Zero-point energy: 95.2 kcal/mol
Entropy at 298.15 K (vibrations below 60 cm^-1 counted as 60): 382.9 J/(mol K)
Rotational constants (GHz): 3.319, 1.211, 0.955

### C#C[C@H]1C[C@@H]1/C=C/C, C8H10

18
C#C[C@H]1C[C@@H]1/C=C/C C8H10
C 1.4238 1.1116 -0.5186
H -2.5122 0.4600 -0.5839
H 1.4195 0.0680 1.2884
H 3.3977 0.9737 0.3033
C -2.9964 -2.4917 1.3286
C 0.8204 0.4374 0.4613
H -3.7440 -3.0094 1.8753
C 2.8917 1.3912 -0.5654
H 3.0820 2.4646 -0.5901
C -0.6272 0.1373 0.5301
H -1.1176 0.4329 1.4483
C -1.4922 0.1250 -0.6872
C -1.1364 -1.1855 -0.0212
H 0.8254 1.4973 -1.3371
H 3.3443 0.9670 -1.4623
H -0.4001 -1.7910 -0.5302
H -1.0339 0.3182 -1.6447
C -2.1449 -1.9066 0.7054

Harmonic vibrations (cm^-1): 60, 106, 144, 186, 208, 233, 355, 377, 462, 509, 602, 609, 660, 780, 795, 868, 897, 928, 954, 992, 1064, 1069, 1083, 1088, 1111, 1144, 1157, 1231, 1325, 1333, 1336, 1419, 1433, 1490, 1498, 1502, 1724, 2173, 3033, 3095, 3120, 3134, 3151, 3156, 3161, 3178, 3250, 3466
Zero-point energy: 95.3 kcal/mol
Entropy at 298.15 K (vibrations below 60 cm^-1 counted as 60): 383.5 J/(mol K)
Rotational constants (GHz): 7.765, 0.851, 0.813

### C#C[C@H]1C[C@H]1/C=C/C(C)(C)C, C11H16

27
C#C[C@H]1C[C@H]1/C=C/C(C)(C)C C11H16
C -2.1366 -1.1028 -1.4995
H 0.4169 0.1523 1.1338
C 0.3710 2.6986 2.0854
H -0.0787 -2.1357 1.0780
C 2.5274 1.9758 0.9395
C 1.2862 2.8301 0.9843
H -1.0789 2.4807 3.8155
H 0.0865 -2.2162 -2.6673
C -1.0193 -1.8855 0.5864
H 2.6564 1.2719 1.7480
C 1.4151 1.6996 -0.0316
H -0.7230 -3.4235 -1.6643
C -0.4014 2.5789 3.0043
H -2.6583 -0.3182 -0.9515
H 3.4324 2.4315 0.5688
C 0.0689 -0.1794 -0.9119
H -1.5228 -1.1199 1.1773
H 1.5739 2.0290 -1.0495
H -1.6460 -2.7779 0.5848
H -2.7681 -1.9925 -1.5157
C -0.0975 -2.5297 -1.6388
H 0.2575 0.1904 -1.9180
C 0.5929 0.4870 0.1182
H 0.8595 -2.7909 -1.1870
H -2.0000 -0.7660 -2.5281
C -0.7877 -1.4166 -0.8448
H 1.3737 3.8293 0.5836

Harmonic vibrations (cm^-1): 30, 62, 98, 129, 171, 200, 237, 272, 284, 304, 319, 327, 360, 367, 443, 472, 514, 533, 607, 619, 660, 767, 773, 833, 846, 891, 942, 946, 956, 960, 961, 995, 1007, 1050, 1052, 1068, 1123, 1130, 1172, 1216, 1245, 1248, 1298, 1315, 1338, 1381, 1396, 1399, 1414, 1429, 1486, 1491, 1492, 1495, 1509, 1510, 1526, 1720, 2174, 3023, 3025, 3030, 3098, 3101, 3106, 3107, 3109, 3110, 3112, 3148, 3164, 3171, 3180, 3244, 3464
Zero-point energy: 148.3 kcal/mol
Entropy at 298.15 K (vibrations below 60 cm^-1 counted as 60): 456.7 J/(mol K)
Rotational constants (GHz): 1.940, 0.544, 0.483